Distorted molecules: calculated positions (Å), displacements from the relaxed shape (Å), forces (kcal/mol/Å, ±0.2) and work on the way back, half of force times distance (kcal/mol); atoms in the order of the SMILES, hydrogens last

## c1coc(N2CCCO2)c1

atom,x (Å),y (Å),z (Å),dx (Å),dy (Å),dz (Å),Fx (kcal/mol/Å),Fy (kcal/mol/Å),Fz (kcal/mol/Å),work (kcal/mol)
C1,0.698,-2.991,0.183,-0.092,0.107,0.065,375.8,-115.3,-67.0,25.6
C2,-0.489,-3.111,0.317,0.047,0.039,-0.065,-217.4,-207.9,112.4,12.8
O3,-0.995,-1.993,0.408,0.103,-0.078,0.140,-163.5,148.8,-5.1,14.6
C4,-0.165,-1.081,0.039,-0.071,-0.017,0.091,153.2,-19.5,-26.9,6.5
N5,-0.576,0.133,-0.276,-0.099,-0.117,0.013,5.1,162.7,-47.3,10.1
C6,0.671,1.278,-0.673,0.059,0.123,-0.018,-34.2,-72.9,-42.6,5.1
C7,-0.009,2.671,-0.507,-0.023,0.141,-0.170,233.1,-158.2,420.6,49.6
C8,-1.141,2.259,0.738,0.012,0.087,0.140,2.2,-177.9,-418.1,37.0
O9,-1.002,0.893,0.862,-0.070,0.072,-0.112,5.2,-59.1,87.9,7.2
C10,1.154,-1.743,-0.270,0.065,-0.018,-0.109,-71.0,67.2,50.9,5.7
H11,1.430,-3.898,0.291,-0.045,0.029,0.160,-34.0,39.9,-10.3,-0.5
H12,-1.103,-3.995,0.834,0.101,-0.054,0.172,34.1,47.9,-36.7,2.7
H13,1.465,0.858,-0.038,-0.032,-0.108,0.002,-6.3,28.5,7.9,1.4
H14,0.971,0.937,-1.719,0.116,-0.079,-0.015,-13.8,21.3,25.4,1.8
H15,0.869,3.271,0.158,0.121,0.101,0.012,-59.8,-16.9,-61.3,4.8
H16,-0.432,2.939,-1.200,-0.088,-0.090,0.035,-167.1,132.8,-296.7,3.8
H17,-1.152,2.674,1.493,0.022,-0.075,-0.025,10.4,162.5,305.5,9.8
H18,-2.084,2.273,0.195,0.026,0.015,0.114,-9.6,32.7,1.8,-0.2
H19,2.196,-1.306,-0.370,0.151,-0.009,0.036,-42.5,-16.5,-0.5,3.1

Sum of the work: 201.1 kcal/mol. Energy above the relaxed shape: 192.1 kcal/mol

## CC(=O)CCSC(=O)CB(O)O

atom,x (Å),y (Å),z (Å),dx (Å),dy (Å),dz (Å),Fx (kcal/mol/Å),Fy (kcal/mol/Å),Fz (kcal/mol/Å),work (kcal/mol)
C1,0.800,-3.403,1.874,0.034,-0.039,-0.106,24.6,157.0,181.9,12.3
C2,1.749,-1.948,1.773,0.237,0.115,-0.075,-60.8,-117.6,41.0,15.5
O3,2.415,-1.568,2.709,0.079,0.138,0.048,-6.9,2.7,-29.5,0.8
C4,1.384,-1.288,0.550,0.213,-0.071,-0.089,-98.9,173.6,164.5,24.0
C5,1.884,0.189,0.697,0.095,0.025,-0.017,-66.5,-25.2,4.7,3.5
S6,1.281,1.130,-0.700,-0.232,0.001,0.084,134.0,-17.8,-27.4,16.7
C7,-0.194,1.541,-0.345,-0.029,-0.060,0.196,-112.2,51.3,-72.6,7.0
O8,-0.986,1.176,0.491,-0.186,-0.098,0.046,-17.2,-2.6,33.7,-2.5
C9,-0.727,2.430,-1.783,0.015,-0.007,-0.138,-55.9,12.9,158.2,11.4
B10,-2.223,1.943,-1.981,-0.008,-0.051,0.064,119.2,111.1,-261.8,11.7
O11,-3.084,1.555,-1.259,-0.032,0.160,-0.095,-99.7,-101.5,253.4,18.6
O12,-2.762,2.215,-3.407,-0.131,-0.048,-0.097,135.8,36.5,66.1,13.0
H13,-0.191,-3.135,2.299,0.077,0.015,0.045,5.3,16.3,-21.6,0.2
H14,0.686,-3.877,1.082,-0.058,0.019,0.052,-16.1,-95.6,-168.0,4.8
H15,1.047,-3.987,2.718,-0.177,-0.008,-0.030,34.0,-22.4,12.5,3.1
H16,1.310,-1.652,-0.296,-0.212,0.100,-0.048,27.0,-95.4,-186.7,3.2
H17,0.104,-1.095,0.468,0.020,0.055,-0.081,65.5,-19.0,31.0,1.1
H18,1.300,0.688,1.561,-0.088,-0.040,0.008,41.7,-24.2,-19.8,1.4
H19,2.911,-0.064,0.747,0.043,-0.166,-0.087,32.0,39.0,6.7,2.8
H20,0.040,2.289,-2.402,0.117,-0.192,0.104,55.2,-7.2,-70.0,-0.3
H21,-0.734,3.504,-1.351,0.087,0.049,-0.103,-0.1,-35.1,-21.9,-0.3
H22,-2.553,1.365,-0.289,0.055,0.101,0.027,-43.8,11.0,-65.3,1.5
H23,-3.540,1.794,-3.494,0.003,-0.198,-0.047,-96.4,-47.8,-8.9,-4.8

Sum of the work: 144.8 kcal/mol. Energy above the relaxed shape: 161.2 kcal/mol